## Calculated enthalpies of isomers (isolated molecules, 298.15 K)

### C4H5N3 (±0.3 kcal/mol)

isomer,ΔH relative to the lowest isomer listed (kcal/mol)
C=Cc1nc[nH]n1,0.0
Cc1cnncn1,10.2
C=Cn1ccnn1,23.0
C1Cc2n[nH]nc21,47.5

### C16H25NO4 (±0.3 kcal/mol)

isomer,ΔH relative to the lowest isomer listed (kcal/mol)
COC(=O)[C@]1(C(=O)C[C@H]2CCNCO2)CCCC[C@@H]2C[C@@H]21,0.0
COC(=O)[C@]1(C(=O)C[C@@H]2CCNCO2)CCCC[C@H]2C[C@H]21,2.5
COC(=O)[C@]1(C(=O)C[C@H]2CCNCO2)CCCC[C@@H]2C[C@H]21,10.1
COC(=O)[C@]1(C(=O)C[C@@H]2CCNCO2)CCCC[C@H]2C[C@@H]21,10.3

### C2H3BrFN (±0.15 kcal/mol)

isomer,ΔH relative to the lowest isomer listed (kcal/mol)
F[C@H]1N[C@@H]1Br,0.0
F[C@H]1N[C@H]1Br,2.3

### C9H9ClO (±0.2 kcal/mol)

isomer,ΔH relative to the lowest isomer listed (kcal/mol)
C/C(Cl)=C\Oc1ccccc1,0.0
C/C(Cl)=C/Oc1ccccc1,0.2

### C14H21NOSi (±0.7 kcal/mol)

isomer,ΔH relative to the lowest isomer listed (kcal/mol)
C[Si](C)(C)[C@H]1CC[C@@H](c2ccc(N)cc2)C1=O,0.0
C=C[C@H](O/C=C/[Si](C)(C)C)c1ccc(N)cc1,37.9
C=CO[C@H](/C=C/[Si](C)(C)C)c1ccc(N)cc1,39.6
C=CO[C@H](/C=C/c1ccc(N)cc1)[Si](C)(C)C,39.7

### C17H21N5O (±0.3 kcal/mol)

isomer,ΔH relative to the lowest isomer listed (kcal/mol)
c1cc2c(cn1)[C@H](NCc1ccc(N[C@@H]3CCNC3)cn1)CO2,0.0
c1cc2c(cn1)[C@H](NCc1ccc(N[C@H]3CCNC3)cn1)CO2,1.0